# Computed geometry of CO/C(COC(C)=O)=N/CC1CC1, C9H15NO3 (isolated molecules, Å, at the energy minimum)

28
CO/C(COC(C)=O)=N/CC1CC1 C9H15NO3
C -0.3261 2.7828 0.3160
O -1.0347 1.5560 0.4817
C -0.7461 0.6055 -0.4218
C -1.5008 -0.6804 -0.1416
O -2.1411 -0.6830 1.1281
C -1.2967 -0.7661 2.1773
C -2.0387 -0.6490 3.4712
O -0.1082 -0.9083 2.0535
N 0.0480 0.8230 -1.3812
C 0.3182 -0.2435 -2.3309
C 1.6548 -0.9070 -2.0819
C 2.8196 -0.1187 -1.5632
C 2.1600 -1.1531 -0.6890
H 0.7460 2.6102 0.3745
H -0.6595 3.4189 1.1287
H -0.5574 3.2296 -0.6479
H -2.3018 -0.8034 -0.8669
H -0.8105 -1.5182 -0.2146
H -1.3637 -0.8514 4.2944
H -2.8796 -1.3379 3.4862
H -2.4344 0.3616 3.5557
H -0.4629 -1.0108 -2.3493
H 0.3340 0.2106 -3.3228
H 1.8878 -1.6726 -2.8105
H 3.7968 -0.3378 -1.9652
H 2.6372 0.9159 -1.3158
H 1.5678 -0.7981 0.1418
H 2.6918 -2.0747 -0.5066

Rotational constants (GHz): 1.205, 0.527, 0.461